**Bonds broken and formed (calculated, isolated molecules, 298.15 K, bond dissociation enthalpies in kJ/mol, from a machine-learned potential, ±1.8 kJ/mol)**

Oc1ccno1 + N (ammonia) -> Nc1cc(O)on1 + [H][H] (hydrogen): ΔH 40 kJ/mol
  broken: C-H in Oc1ccno1 486, N-H in N (ammonia) 449
  formed: C-N in Nc1cc(O)on1 460, H-H in [H][H] (hydrogen) 435